Conformers of CP(C)/C=C\[C@@H]1C[C@@H]1c1ccncc1, calculated (isolated molecules, atoms numbered as in the SMILES, hydrogens last, from a machine-learned potential, ±0.004 eV)

conformer	shape	relative energy (eV)
1	C1-P2-C4-C5 -127°; C4-C5-C6-C7 -148°; C7-C8-C9-C10 23°	0.000
2	C1-P2-C4-C5 133°; C4-C5-C6-C7 143°; C7-C8-C9-C10 159°	0.019
3	C1-P2-C4-C5 -88°; C4-C5-C6-C7 -159°; C7-C8-C9-C10 -150°	0.025
4	C1-P2-C4-C5 -80°; C4-C5-C6-C7 -160°; C7-C8-C9-C10 -151°	0.027
5	C1-P2-C4-C5 -79°; C4-C5-C6-C7 -163°; C7-C8-C9-C10 -165°	0.028